**Computed electron affinities of radicals (isolated molecules, 298.15 K, ±0.02 eV)**

radical	anion	electron affinity (eV)
[C]#Cc1cc(C)cc(C(C)C)c1	[C-]#Cc1cc(C)cc(C(C)C)c1	3.121
[C]#Cc1cc(C)cc(CC)c1	[C-]#Cc1cc(C)cc(CC)c1	3.115
[C]#Cc1cc(C=C)cc(CN)c1	[C-]#Cc1cc(C=C)cc(CN)c1	3.287
C#Cc1cc(C=C)cc(C[NH])c1	C#Cc1cc(C=C)cc(C[NH-])c1	1.221
[C]#Cc1cc(C=C)cc(OC)c1	[C-]#Cc1cc(C=C)cc(OC)c1	3.244
[C]#Cc1cc(C=O)cc(-c2ccccc2)c1	[C-]#Cc1cc(C=O)cc(-c2ccccc2)c1	3.561
[C]#Cc1cc(CC)cc(C(=O)OC)c1	[C-]#Cc1cc(CC)cc(C(=O)OC)c1	3.337